**Calculated bond lengths and angles (gas phase, atoms numbered as in the SMILES, hydrogens last)**

**Cc1ccc(C(=O)CCC(=O)[Si](C)(C)C)cc1**

bond,length (Å)
C1-C2,1.502
C2:C3,1.393
C3:C4,1.390
C4:C5,1.394
C5-C6,1.488
C6=O7,1.219
C6-C8,1.514
C8-C9,1.520
C9-C10,1.524
C10=O11,1.224
C10-Si12,1.921
Si12-C13,1.860
Si12-C14,1.866
Si12-C15,1.867
C5:C16,1.397
C16:C17,1.384
C17:C2,1.398

angle,value (degrees)
C1-C2-C3,121.0
C1-C2-C17,120.6
C3-C2-C17,118.4
C2-C3-C4,120.9
C3-C4-C5,120.3
C4-C5-C6,122.2
C4-C5-C16,119.0
C6-C5-C16,118.8
C5-C6-O7,120.8
C5-C6-C8,119.0
O7-C6-C8,120.2
C6-C8-C9,110.6
C8-C9-C10,110.3
C9-C10-O11,118.6

**O=C(O[C@@H]1CO[C@@H]2CC[C@H](/C=N/O)[C@H]2C1)c1cnsn1**

bond,length (Å)
O1=C2,1.200
C2-O3,1.343
O3-C4,1.445
C4-C5,1.520
C5-O6,1.416
O6-C7,1.411
C7-C8,1.515
C8-C9,1.549
C9-C10,1.557
C10-C11,1.487
C11=N12,1.273
N12-O13,1.403
C10-C14,1.527
C14-C15,1.515
C2-C16,1.488
C16:C17,1.420
C17:N18,1.322
N18:S19,1.628
S19:N20,1.616
C15-C4,1.527
N20:C16,1.325
C14-C7,1.518

angle,value (degrees)
O1-C2-O3,125.3
O1-C2-C16,125.3
O3-C2-C16,109.5
C2-O3-C4,115.7
O3-C4-C5,106.2
O3-C4-C15,109.6
C5-C4-C15,112.4
C4-C5-O6,113.6
C5-O6-C7,109.7
O6-C7-C8,114.1
O6-C7-C14,111.9
C8-C7-C14,103.6
C7-C8-C9,103.4
C8-C9-C10,106.5

**O=C(O[C@@H]1CO[C@H]2CC[C@@H](/C=N/O)[C@H]2C1)c1cnsn1**

bond,length (Å)
O1=C2,1.208
C2-O3,1.328
O3-C4,1.450
C4-C5,1.537
C5-O6,1.411
O6-C7,1.422
C7-C8,1.523
C8-C9,1.525
C9-C10,1.532
C10-C11,1.489
C11=N12,1.274
N12-O13,1.405
C10-C14,1.551
C14-C15,1.528
C2-C16,1.485
C16:C17,1.419
C17:N18,1.321
N18:S19,1.628
S19:N20,1.618
C15-C4,1.512
N20:C16,1.325
C14-C7,1.557

angle,value (degrees)
O1-C2-O3,125.2
O1-C2-C16,122.1
O3-C2-C16,112.6
C2-O3-C4,115.0
O3-C4-C5,110.9
O3-C4-C15,105.9
C5-C4-C15,110.0
C4-C5-O6,111.7
C5-O6-C7,111.3
O6-C7-C8,107.4
O6-C7-C14,110.8
C8-C7-C14,105.9
C7-C8-C9,104.0
C8-C9-C10,102.1

**C(=N/[C@@]12CCSC[C@@H]1SCC2)/c1ccccc1**

bond,length (Å)
C1=N2,1.271
N2-C3,1.470
C3-C4,1.535
C4-C5,1.519
C5-S6,1.804
S6-C7,1.805
C7-C8,1.528
C8-S9,1.825
S9-C10,1.830
C10-C11,1.523
C1-C12,1.492
C12:C13,1.394
C13:C14,1.391
C14:C15,1.390
C15:C16,1.392
C16:C17,1.389
C8-C3,1.545
C17:C12,1.396
C11-C3,1.534

angle,value (degrees)
N2-C1-C12,131.7
C1-N2-C3,126.5
N2-C3-C4,105.6
N2-C3-C8,116.4
N2-C3-C11,103.7
C4-C3-C8,114.4
C4-C3-C11,112.9
C8-C3-C11,103.5
C3-C4-C5,115.2
C4-C5-S6,111.6
C5-S6-C7,95.8
S6-C7-C8,112.9
C7-C8-S9,109.6
C7-C8-C3,114.0

**C(=N\[C@@]12CCSC[C@H]1SCC2)/c1ccccc1**

bond,length (Å)
C1=N2,1.271
N2-C3,1.470
C3-C4,1.529
C4-C5,1.526
C5-S6,1.810
S6-C7,1.813
C7-C8,1.513
C8-S9,1.822
S9-C10,1.828
C10-C11,1.528
C1-C12,1.469
C12:C13,1.398
C13:C14,1.386
C14:C15,1.395
C15:C16,1.389
C16:C17,1.391
C8-C3,1.535
C17:C12,1.394
C11-C3,1.528

angle,value (degrees)
N2-C1-C12,122.1
C1-N2-C3,118.0
N2-C3-C4,109.9
N2-C3-C8,107.9
N2-C3-C11,111.1
C4-C3-C8,109.7
C4-C3-C11,114.6
C8-C3-C11,103.2
C3-C4-C5,111.7
C4-C5-S6,113.3
C5-S6-C7,99.1
S6-C7-C8,109.4
C7-C8-S9,113.6
C7-C8-C3,113.0

**Cc1cccc(OCN)c1**

bond,length (Å)
C1-C2,1.503
C2:C3,1.399
C3:C4,1.384
C4:C5,1.395
C5:C6,1.392
C6-O7,1.361
O7-C8,1.433
C8-N9,1.420
C6:C10,1.397
C10:C2,1.387

angle,value (degrees)
C1-C2-C3,120.5
C1-C2-C10,120.6
C3-C2-C10,118.9
C2-C3-C4,120.1
C3-C4-C5,121.1
C4-C5-C6,118.8
C5-C6-O7,124.4
C5-C6-C10,120.0
O7-C6-C10,115.6
C6-O7-C8,117.2
O7-C8-N9,110.7
C6-C10-C2,121.0